# Calculated conformers (isolated molecules, atoms numbered as in the SMILES, hydrogens last, ±0.1 kcal/mol)

## O=C[C@@H](/C=C\c1ccccc1)CCO

conformer: shape | relative energy (kcal/mol)
- 1: O1-C2-C3-C4 -119°; C2-C3-C4-C5 -104°; C4-C5-C6-C7 135°; C2-C3-C12-C13 174°; C3-C12-C13-O14 -61° | 0.00
- 2: O1-C2-C3-C4 113°; C2-C3-C4-C5 -106°; C4-C5-C6-C7 42°; C2-C3-C12-C13 172°; C3-C12-C13-O14 72° | 0.83
- 3: O1-C2-C3-C4 -111°; C2-C3-C4-C5 -107°; C4-C5-C6-C7 42°; C2-C3-C12-C13 69°; C3-C12-C13-O14 61° | 0.91
- 4: O1-C2-C3-C4 -126°; C2-C3-C4-C5 -120°; C4-C5-C6-C7 138°; C2-C3-C12-C13 63°; C3-C12-C13-O14 -93°; hydrogen bond O14-H···O1 1.91 Å | 1.01
- 5: O1-C2-C3-C4 -150°; C2-C3-C4-C5 32°; C4-C5-C6-C7 -137°; C2-C3-C12-C13 62°; C3-C12-C13-O14 -89°; hydrogen bond O14-H···O1 1.86 Å | 1.93

## O=C[C@@H](/C=C/c1ccccc1)CCl

- 1: O1-C2-C3-C4 -116°; C2-C3-C4-C5 -108°; C4-C5-C6-C7 167°; C2-C3-C12-Cl13 174° | 0.00
- 2: O1-C2-C3-C4 -95°; C2-C3-C4-C5 -115°; C4-C5-C6-C7 162°; C2-C3-C12-Cl13 70° | 0.27
- 3: O1-C2-C3-C4 -120°; C2-C3-C4-C5 29°; C4-C5-C6-C7 1°; C2-C3-C12-Cl13 173° | 0.57
- 4: O1-C2-C3-C4 -145°; C2-C3-C4-C5 -101°; C4-C5-C6-C7 16°; C2-C3-C12-Cl13 -71° | 0.85
- 5: O1-C2-C3-C4 92°; C2-C3-C4-C5 112°; C4-C5-C6-C7 18°; C2-C3-C12-Cl13 61° | 1.25

## O=C[C@@H](/C=C\c1ccccc1)CCl

- 1: O1-C2-C3-C4 -117°; C2-C3-C4-C5 -107°; C4-C5-C6-C7 -50°; C2-C3-C12-Cl13 174° | 0.00
- 2: O1-C2-C3-C4 116°; C2-C3-C4-C5 -103°; C4-C5-C6-C7 -144°; C2-C3-C12-Cl13 -62° | 0.83
- 3: O1-C2-C3-C4 26°; C2-C3-C4-C5 -104°; C4-C5-C6-C7 47°; C2-C3-C12-Cl13 -61° | 0.90
- 4: O1-C2-C3-C4 -145°; C2-C3-C4-C5 28°; C4-C5-C6-C7 -135°; C2-C3-C12-Cl13 168° | 2.15
- 5: O1-C2-C3-C4 -133°; C2-C3-C4-C5 83°; C4-C5-C6-C7 115°; C2-C3-C12-Cl13 175° | 2.86

## O=C[C@@H](/C=C/c1ccccc1)c1ccc(Cl)cc1

- 1: O1-C2-C3-C4 -1°; C2-C3-C4-C5 139°; C4-C5-C6-C7 -159°; C2-C3-C12-C13 125° | 0.00
- 2: O1-C2-C3-C4 -12°; C2-C3-C4-C5 -128°; C4-C5-C6-C7 -17°; C2-C3-C12-C13 -57° | 0.45
- 3: O1-C2-C3-C4 126°; C2-C3-C4-C5 -117°; C4-C5-C6-C7 10°; C2-C3-C12-C13 -132° | 0.46
- 4: O1-C2-C3-C4 117°; C2-C3-C4-C5 -20°; C4-C5-C6-C7 -171°; C2-C3-C12-C13 -86° | 0.47
- 5: O1-C2-C3-C4 -12°; C2-C3-C4-C5 -125°; C4-C5-C6-C7 12°; C2-C3-C12-C13 -54° | 0.49